Calculated geometry of C[Si](C)(C)O/N=C(/C=O)OCc1nnsc1C(F)(F)F, C9H12F3N3O3SSi (gas phase, Å, at the energy minimum)

Rotational constants (GHz): 0.330, 0.275, 0.194

32
C9H12F3N3O3SSi
C -1.18 1.65 -1.46
F -3.32 2.21 0.96
H 2.83 0.90 0.18
C -2.90 -1.55 -1.69
H 0.43 -3.26 0.95
H 2.73 -1.27 -2.04
C -1.82 -0.64 -1.21
C 2.41 -2.02 -1.32
C -0.98 2.36 1.03
C 1.08 -2.51 1.40
H -2.62 -2.61 -1.66
C -2.24 1.85 1.65
H 0.54 -2.04 2.23
H 3.29 -2.60 -1.02
H 3.59 -0.29 1.25
H -0.41 1.26 -2.11
S 0.19 3.20 1.93
H 1.72 -2.70 -1.82
H 1.95 -3.02 1.82
F -2.38 2.33 2.89
N -0.73 -1.24 -0.88
O 0.23 -0.39 -0.36
Si 1.60 -1.24 0.16
O -2.15 0.66 -1.13
H 2.13 0.55 1.76
C 2.63 0.11 0.90
C -0.53 2.27 -0.26
N 0.68 2.86 -0.46
O -3.97 -1.15 -2.06
F -2.24 0.52 1.75
H -1.74 2.42 -2.00
N 1.18 3.39 0.60